## Enthalpies of homolysis of CN(C)c1cc2cccc(C(=O)O)c2[nH]1 (calculated, gas phase, 298.15 K, some bonds left out, ±3 kJ/mol)

bond,radicals formed,enthalpy of homolysis (kJ/mol)
C-H,CN(C)c1[c]c2cccc(C(=O)O)c2[nH]1 + [H] (hydrogen atom),503
C-H,CN(C)c1cc2cc[c]c(C(=O)O)c2[nH]1 + [H] (hydrogen atom),478
C-H,CN(C)c1cc2c[c]cc(C(=O)O)c2[nH]1 + [H] (hydrogen atom),474
C-C,CN(C)c1cc2ccc[c]c2[nH]1 + O=[C]O,473
C-H,CN(C)c1cc2[c]ccc(C(=O)O)c2[nH]1 + [H] (hydrogen atom),472
C-O,CN(C)c1cc2cccc([C]=O)c2[nH]1 + [OH] (hydroxyl radical),461
C-N,C[N]C + O=C(O)c1cccc2c[c][nH]c12,433
C-H,[CH2]N(C)c1cc2cccc(C(=O)O)c2[nH]1 + [H] (hydrogen atom),382
N-H,CN(C)C1=Cc2cccc(C(=O)O)c2[N]1 + [H] (hydrogen atom),374
C-N,[CH3] (methyl radical) + C[N]c1cc2cccc(C(=O)O)c2[nH]1,266